**Bonds broken and formed, computed (isolated molecules, 298.15 K, bond dissociation enthalpies in kJ/mol, ±2 kJ/mol)**

CN(C)C=NC(=O)CCCl + [H][H] → CCl + CC(=O)N=CN(C)C: ΔH -32 kJ/mol
  broken: C-C in CN(C)C=NC(=O)CCCl 353, H-H in [H][H] 435
  formed: C-H in CCl 415, C-H in CC(=O)N=CN(C)C 405